Geometry (calculated, gas phase, Å, at the energy minimum):

C=CN1CC[C@H](Cl)CC1=O, C7H10ClNO

Rotational constants (GHz): 1.738, 0.875, 0.734

20
C=CN1CC[C@H](Cl)CC1=O
H -0.30 3.08 0.52
C -0.61 1.41 -0.82
C 0.25 -2.16 0.01
H 0.37 1.53 2.46
H 0.92 0.06 -1.51
H 0.29 -2.67 0.95
H -0.45 2.01 -1.72
N 0.00 -0.79 0.15
H -0.73 -0.51 -1.76
C -0.23 1.22 1.60
H 0.62 -3.85 -1.14
O 0.16 -0.97 2.41
C 0.01 -0.27 1.43
H -1.28 1.33 1.87
C 0.05 2.06 0.38
C 0.44 -2.79 -1.15
H 0.43 -2.29 -2.11
H -1.68 1.37 -0.63
Cl 1.82 2.20 0.11
C -0.07 0.01 -1.06

C=CN1CC[C@H](SC)CC1=O, C8H13NOS

Rotational constants (GHz): 2.120, 0.525, 0.440

24
C=CN1CC[C@H](SC)CC1=O
O -1.99 -0.30 1.81
C 2.18 2.99 1.21
H 1.89 -0.42 -1.56
C -2.64 -2.31 -1.60
H -3.05 -1.65 0.36
H 1.68 -1.29 -0.04
C -2.35 -1.70 -0.45
H -1.97 -2.36 -2.44
C 0.20 0.45 1.28
C 1.23 -0.55 -0.70
H -3.60 -2.79 -1.71
H -0.02 -2.07 -1.56
C -1.08 -0.31 1.00
C -0.12 -1.05 -1.20
N -1.15 -1.04 -0.17
H 0.79 -0.15 1.98
H 0.53 1.47 -0.58
H -0.11 1.35 1.81
S 2.67 1.43 0.46
C 1.04 0.75 0.06
H 3.10 3.54 1.41
H 1.58 3.57 0.51
H 1.65 2.85 2.14
H -0.45 -0.44 -2.04

CC(=O)[C@H]1CCN(C(=O)O)C(=O)C1, C8H11NO4

Rotational constants (GHz): 1.445, 0.581, 0.514

24
CC(=O)[C@H]1CCN(C(=O)O)C(=O)C1
H 0.78 0.82 2.24
H -0.37 -0.39 1.70
C -0.68 0.75 -0.89
O 2.42 -1.18 -1.22
C 1.55 -0.50 -0.68
C -0.30 1.37 0.45
O 2.14 -0.96 2.78
C -1.65 -0.40 -0.68
H -1.16 1.78 0.97
N 1.45 -0.37 0.69
C -3.09 -0.05 -0.44
H -3.65 -0.94 -0.17
H -1.17 1.50 -1.51
H 0.39 2.20 0.27
O 3.28 -1.78 1.05
O -1.26 -1.55 -0.68
H -3.51 0.38 -1.35
H 3.18 -1.72 0.06
H 0.40 -0.36 -2.41
H 1.17 1.13 -1.91
H -3.18 0.71 0.34
C 0.36 0.35 1.35
C 2.32 -1.07 1.60
C 0.60 0.27 -1.56

CC(=O)[C@H]1CCN(Cc2ccccc2)C(=O)C1, C14H17NO2

Rotational constants (GHz): 0.950, 0.235, 0.229

34
CC(=O)[C@H]1CCN(Cc2ccccc2)C(=O)C1
H 3.71 3.61 -1.88
H -2.15 0.78 -1.06
H 0.23 -2.15 1.93
H 1.48 4.12 -2.82
H -1.51 -1.98 1.99
H -1.61 2.53 0.31
H -0.40 -5.63 0.30
C -1.34 0.13 -0.72
H -0.56 3.41 -1.62
C -0.46 -0.20 1.59
C 0.42 3.19 -1.21
H -2.75 -1.41 -0.17
C -0.62 -1.70 1.43
C -0.73 2.04 0.72
C 1.57 3.59 -1.89
H 0.20 -2.05 -0.52
C -0.77 -2.18 -0.02
N -0.94 0.60 0.60
H -0.66 2.26 1.78
H -0.13 -4.49 1.63
C -1.81 -1.31 -0.70
H 0.89 -4.40 0.20
H -0.51 0.25 -1.42
O 0.06 0.24 2.61
C 0.51 2.50 0.00
C 2.92 2.62 -0.15
C -0.12 -4.61 0.54
H 1.84 1.69 1.47
C -1.11 -3.65 -0.07
H 3.89 2.40 0.27
H -1.98 -1.65 -1.73
C 2.82 3.30 -1.36
O -2.14 -4.04 -0.57
C 1.77 2.22 0.53

CC(=O)[C@H]1CCN(F)C(=O)C1, C7H10FNO2

Rotational constants (GHz): 1.656, 0.923, 0.773

21
CC(=O)[C@H]1CCN(F)C(=O)C1
C -1.67 0.38 0.37
N -1.31 -0.06 1.64
F -1.74 0.85 2.61
H -0.00 1.94 -1.76
H -1.61 -1.46 -0.69
H -1.33 -0.03 -1.67
C 0.89 1.36 -1.98
C -1.09 -0.50 -0.72
H 0.68 0.74 -2.85
H 1.71 2.04 -2.19
H 0.74 -1.45 -1.28
H 0.10 -0.86 2.91
H 0.67 0.55 1.99
C 0.09 -0.38 1.94
H 0.16 -2.28 0.94
O -2.44 1.29 0.16
H 1.71 -1.43 1.06
O 2.16 0.81 -0.05
C 1.24 0.52 -0.78
C 0.41 -0.73 -0.52
C 0.64 -1.30 0.87